Enthalpies of isomers of C9H19ClN4O3 (calculated, gas phase, 298.15 K, ±0.012 eV)

isomer: ΔH relative to the lowest isomer listed (eV)
- CN(C)[C@@](C)(CC(=O)O)N1CC(N)(N)[C@@H](Cl)O1: 0.000
- CN(C)[C@@](C)(CC(=O)O)N1CC(N)(N)[C@H](Cl)O1: 0.054